Calculated effects of one substituent (gas phase, 298.15 K, ±0.02 eV)

Bond dissociation enthalpy:

substituent: molecule; product; bond dissociation enthalpy (eV)
- nitrosooxy: C#CCCC(C)ON=O; C#CCC[CH]ON=O + [CH3]; 3.878
- bromo: C#CCCC(C)Br; C#CCC[CH]Br + [CH3]; 3.918
- aminomethyl: C#CCCC(C)CN; C#CCC[CH]CN + [CH3]; 3.835
- fluoro: C#CCCC(C)F; C#CCC[CH]F + [CH3]; 4.032
- H: C#CCCCC; C#CCC[CH2] + [CH3]; 3.885

Imine formation with methylamine with CN:

substituent: molecule; product; reaction enthalpy (eV)
- difluoromethyl: CC(=O)OC(=O)CCC(=O)C(F)F; CN=C(CCC(=O)OC(C)=O)C(F)F + O; -0.119
- allyl: C=CCC(=O)CCC(=O)OC(C)=O; C=CCC(CCC(=O)OC(C)=O)=NC + O; -0.020
- methyl: CC(=O)CCC(=O)OC(C)=O; CN=C(C)CCC(=O)OC(C)=O + O; -0.013
- tert-butyl: CC(=O)OC(=O)CCC(=O)C(C)(C)C; CN=C(CCC(=O)OC(C)=O)C(C)(C)C + O; 0.198
- H: CC(=O)OC(=O)CCC=O; CN=CCCC(=O)OC(C)=O + O; -0.208

Proton affinity:

substituent: molecule; product; proton affinity (eV)
- acetyl: CC(=O)COCS; CC(=O)C[OH+]CS; 8.549
- methyl: CCOCS; CC[OH+]CS; 8.279
- bromo: SCOCBr; SC[OH+]CBr; 7.781
- nitro: O=[N+]([O-])COCS; O=[N+]([O-])C[OH+]CS; 7.628
- fluoro: FCOCS; FC[OH+]CS; 7.743